# Proton affinities, computed (gas phase, 298.15 K, machine-learned potential, ±0.5 kcal/mol)

## COC1C2CCNC21

ion formed,atom,proton affinity (kcal/mol)
COC1C2CC[NH2+]C21,N,229.9

## COC1CC(N)CCN1

ion formed,atom,proton affinity (kcal/mol)
COC1CC([NH3+])CCN1,N,232.5
COC1CC(N)CC[NH2+]1,N,229.3

## COC1CC(NN)CO1

ion formed,atom,proton affinity (kcal/mol)
COC1CC([NH2+]N)CO1,N,225.4
COC1CC(N[NH3+])CO1,N,223.2